## Conformers of COC[C@@H]1CCC=C[C@H]1c1ccc(C)cc1 (calculated, gas phase, atoms numbered as in the SMILES, hydrogens last, from a machine-learned potential, ±0.1 kcal/mol)

{"conformer": "1", "shape": "C1-O2-C3-C4 178°; O2-C3-C4-C5 64°; C8-C9-C10-C11 48°", "energy_above_the_lowest_kcal_per_mol": 0.00}
{"conformer": "2", "shape": "C1-O2-C3-C4 -179°; O2-C3-C4-C5 -63°; C8-C9-C10-C11 -125°", "energy_above_the_lowest_kcal_per_mol": 0.62}
{"conformer": "3", "shape": "C1-O2-C3-C4 -177°; O2-C3-C4-C5 -170°; C8-C9-C10-C11 -152°", "energy_above_the_lowest_kcal_per_mol": 1.20}
{"conformer": "4", "shape": "C1-O2-C3-C4 -180°; O2-C3-C4-C5 -54°; C8-C9-C10-C11 -150°", "energy_above_the_lowest_kcal_per_mol": 1.48}
{"conformer": "5", "shape": "C1-O2-C3-C4 -77°; O2-C3-C4-C5 -61°; C8-C9-C10-C11 -125°", "energy_above_the_lowest_kcal_per_mol": 1.54}